Geometry (computed, isolated molecules, Å, at the energy minimum)

35
C15H18N2
H -2.18 -3.20 4.75
C -1.32 0.08 2.86
H 0.31 -1.58 -3.29
N 1.29 0.01 -0.58
C -0.69 -0.24 4.06
H -1.89 1.94 1.97
N -0.35 1.37 -1.61
C 0.74 0.25 0.60
C -0.38 1.07 0.76
H -0.39 0.69 -4.19
C -1.94 -2.29 4.23
H 2.88 1.83 -2.77
H 0.66 2.08 -3.99
C 2.83 0.75 -2.93
H -0.50 -1.64 5.67
C -1.00 -1.41 4.74
H -2.76 -0.58 1.41
C 1.33 -1.23 -3.22
C 0.72 0.58 -1.65
H -0.30 1.94 2.71
C 0.65 1.00 -4.13
H 1.19 -0.23 1.46
C 1.37 0.29 -2.99
H 1.15 0.76 -5.07
H -3.32 -2.66 2.62
H 1.83 -1.75 -2.41
H 0.04 0.45 4.47
C -0.89 1.61 -0.41
H 3.36 0.25 -2.13
H -1.76 2.25 -0.39
H 3.32 0.53 -3.88
C -0.99 1.34 2.11
C -2.27 -0.81 2.35
H 1.84 -1.46 -4.16
C -2.58 -1.98 3.03
SMILES: CC(C)(C)c1ncc(Cc2ccccc2)cn1

24
C7H14N2O
H 1.02 0.85 0.79
H 1.86 -0.82 -0.94
C -0.04 1.08 -1.70
C -0.15 -0.67 1.69
C 0.00 0.45 0.69
C 0.67 -2.28 0.08
H 0.69 -1.63 -1.98
H 0.01 -0.29 2.70
H 0.82 -2.41 2.10
N 0.85 -1.69 1.40
H -1.18 -1.06 1.63
H 1.41 -3.07 -0.05
N -0.92 1.55 0.96
H 0.98 1.49 -1.67
H -1.53 3.34 0.09
H -0.25 0.77 -2.73
H 0.22 3.00 0.03
H -1.87 1.21 0.95
C 0.84 -1.20 -0.99
C -0.16 -0.08 -0.73
H -1.17 -0.48 -0.82
H -0.33 -2.74 -0.04
O -0.98 2.10 -1.39
C -0.78 2.57 -0.06
SMILES: C1C[C@@H]2COCN[C@H]2CN1

17
C5H10OSi
C -0.00 -0.09 0.28
H 0.32 -0.04 -1.81
H 2.78 -0.66 2.78
H -0.72 0.15 1.06
C -1.82 0.06 -1.45
C 1.12 -0.74 0.59
C -0.38 0.40 -1.09
C -0.13 1.89 -1.14
Si 1.52 -1.27 2.32
H -2.07 0.45 -2.44
H 0.42 -0.86 3.20
O -0.98 2.72 -1.33
H 1.68 -2.74 2.39
H -2.51 0.50 -0.74
H 1.82 -0.96 -0.22
H 0.92 2.19 -0.96
H -1.96 -1.02 -1.46
SMILES: C[C@@H](C=O)/C=C/[SiH3]

32
C9H20O2S
H 0.53 -1.06 -0.67
C 1.38 -0.18 1.79
H 2.69 -0.05 -0.61
C 0.36 0.15 -2.43
O -2.07 -0.83 1.51
C -0.07 -0.21 -1.01
H -2.22 0.15 -1.12
H 3.54 0.96 0.55
H 1.37 -1.15 1.29
H -3.90 -2.85 0.80
C 2.64 0.89 -0.07
H 2.68 1.71 -0.79
C -1.52 -0.69 -1.07
H -0.28 0.93 -2.84
C -3.59 -2.24 -0.04
S -1.97 -1.67 0.35
H 2.31 2.34 2.22
H 0.31 -0.72 -3.09
H 1.45 3.15 0.90
H 0.06 1.90 -0.63
H 0.54 2.38 2.21
H -0.73 1.00 0.65
C 1.39 0.98 0.80
C 1.42 2.29 1.58
H -1.68 -1.34 -1.92
H 2.27 -0.14 2.42
H 0.50 -0.14 2.43
O -1.10 -2.81 0.38
H -3.56 -2.84 -0.95
H -4.25 -1.38 -0.15
H 1.39 0.52 -2.44
C 0.11 0.97 -0.05
SMILES: C[C@@H](CC(C)(C)C)CS(C)(=O)=O

29
C10H16O3
H -3.80 -1.77 -1.59
H 3.58 0.84 1.12
C 1.16 -1.63 1.11
C -3.77 -0.74 -1.25
C 3.12 -0.12 1.38
H -2.32 1.86 -2.12
H -4.51 -0.14 -1.78
H 0.21 -1.81 0.62
O -1.44 0.21 1.21
C -0.86 1.60 -0.60
H 0.80 0.81 2.30
H -2.99 1.68 -0.49
H 1.84 -2.44 0.82
H 3.03 -0.17 2.47
C -2.22 1.32 -1.18
H 1.01 -1.69 2.19
O -1.45 -0.83 -1.78
C 1.93 -0.23 -0.80
H 1.32 1.82 0.93
H 2.31 0.75 -1.12
C -0.53 0.82 0.68
H 3.80 -0.91 1.06
C 1.76 -0.29 0.71
H -4.02 -0.69 -0.19
H 2.64 -0.99 -1.12
C -2.40 -0.16 -1.44
C 0.87 0.87 1.22
O -0.09 2.42 -1.05
H 0.99 -0.41 -1.32
SMILES: CC(=O)CC(=O)C(=O)CC(C)(C)C

20
C10H7N3
H 0.63 -0.87 -3.69
C -0.29 -0.56 2.53
C 0.30 -0.58 -1.60
H 0.56 -2.74 -1.46
C -0.08 -0.59 1.14
H -0.69 0.69 4.22
H 0.21 -2.73 0.99
N 0.05 1.67 -1.85
N 0.45 -0.25 -2.93
N -0.59 1.83 2.50
C -0.53 0.64 3.15
H -0.26 -1.47 3.11
C 0.28 1.11 -3.01
C -0.40 1.82 1.19
C 0.06 0.62 -0.95
C 0.17 -1.81 0.43
H 0.35 1.63 -3.95
C -0.14 0.64 0.45
H -0.44 2.76 0.67
C 0.37 -1.82 -0.93
SMILES: c1cc2ccc3[nH]cnc3c2cn1